Distorted molecules: calculated positions (Å), relaxed positions (Å), forces (eV/Å, ±0.009) and work on the way back, half of force times distance (eV); atoms in the order of the SMILES, hydrogens last

**COC(=O)[C@H]1CCC[C@H]1OS(C)(=O)=O**

28
positions, relaxed positions, forces, work
C 2.680 -1.867 1.262 2.702 -1.867 1.276 2.235 0.507 0.532 0.028
O 2.396 -0.658 0.547 2.365 -0.690 0.532 -0.738 -0.983 -0.270 0.029
C 1.300 -0.800 -0.219 1.271 -0.804 -0.225 -0.601 -0.002 -0.358 0.010
O 0.687 -1.834 -0.406 0.670 -1.839 -0.388 0.723 0.581 0.367 -0.004
C 0.907 0.530 -0.801 0.880 0.524 -0.815 -1.745 -1.045 -0.774 0.032
C 0.166 0.461 -2.181 0.154 0.442 -2.163 -0.183 -1.056 1.421 0.024
C -0.742 1.668 -2.224 -0.777 1.679 -2.211 -1.308 0.725 -0.179 0.026
C -0.613 2.398 -0.875 -0.591 2.392 -0.862 2.581 -1.355 -0.342 0.030
C -0.088 1.298 0.063 -0.099 1.303 0.071 0.306 0.733 1.225 0.005
O -1.219 0.454 0.402 -1.252 0.467 0.363 -0.350 0.513 -1.307 0.035
S -1.397 -0.168 1.820 -1.391 -0.165 1.810 1.057 -0.827 -1.725 0.011
C -2.041 -1.701 1.311 -2.092 -1.705 1.353 -3.334 0.544 2.288 0.132
O -0.096 -0.350 2.323 -0.083 -0.362 2.351 1.445 -0.338 1.155 0.028
O -2.333 0.573 2.534 -2.344 0.588 2.550 -1.618 0.940 1.227 0.026
H 3.626 -1.637 1.805 3.611 -1.622 1.811 -0.796 -0.233 -0.313 0.003
H 2.864 -2.715 0.620 2.863 -2.706 0.604 -0.105 -0.016 -0.431 0.003
H 1.913 -2.107 1.954 1.897 -2.097 1.970 -0.808 -0.006 0.532 0.011
H 1.775 1.102 -0.866 1.779 1.138 -0.886 1.439 1.149 -0.133 0.025
H -0.391 -0.482 -2.229 -0.420 -0.481 -2.196 -0.055 0.248 0.258 0.005
H 0.818 0.404 -3.007 0.863 0.419 -2.989 1.052 0.177 -0.804 0.018
H -1.795 1.369 -2.351 -1.810 1.364 -2.332 0.412 0.029 -0.067 -0.004
H -0.499 2.323 -3.062 -0.540 2.338 -3.044 -0.042 0.028 0.121 0.002
H 0.158 3.174 -0.927 0.187 3.154 -0.927 -0.015 -0.112 0.000 0.001
H -1.453 2.824 -0.462 -1.496 2.862 -0.483 -2.073 0.867 0.560 0.055
H 0.351 1.677 1.023 0.338 1.654 1.001 -0.310 -0.300 -0.958 0.016
H -2.319 -2.228 2.271 -2.279 -2.243 2.277 0.602 0.321 -1.027 0.007
H -3.024 -1.498 0.826 -3.025 -1.511 0.831 0.853 -0.126 0.087 0.001
H -1.382 -2.215 0.705 -1.379 -2.228 0.721 1.376 -0.963 -1.085 0.000

Sum of the work: 0.553 eV. Energy above the relaxed shape: 0.538 eV

**CO[C@H]1N[C@@H]1CCO**

19
positions, relaxed positions, forces, work
C -1.835 -1.696 2.040 -1.776 -1.694 2.117 3.689 -0.896 7.139 0.383
O -1.122 -0.539 1.959 -1.003 -0.518 1.933 3.583 2.783 -1.527 0.262
C -0.108 -0.557 0.940 -0.193 -0.609 0.821 -3.658 -2.599 0.755 0.178
N -0.632 -0.253 -0.510 -0.766 -0.272 -0.487 -2.528 0.073 1.247 0.183
C 0.295 0.564 0.272 0.209 0.645 0.186 0.549 6.842 -1.374 0.313
C 1.642 0.867 -0.493 1.525 0.824 -0.519 -8.047 -7.183 -4.664 0.686
C 1.311 1.377 -1.908 1.341 1.447 -1.895 1.870 4.898 0.531 0.203
O 0.788 0.497 -2.762 0.748 0.542 -2.806 -1.831 -2.730 -0.824 -0.007
H -2.376 -1.793 1.266 -2.441 -1.864 1.269 -4.349 -1.216 -5.403 0.176
H -2.355 -1.559 3.016 -2.364 -1.546 3.018 -0.339 -0.481 -1.028 -0.003
H -1.149 -2.558 2.219 -1.131 -2.566 2.245 -0.525 0.250 -0.444 -0.011
H 0.473 -1.412 0.857 0.471 -1.470 0.810 0.918 -1.705 0.582 0.035
H -1.671 0.073 -0.378 -1.703 0.086 -0.330 2.602 -0.532 -0.125 -0.048
H -0.110 1.535 0.711 -0.226 1.533 0.628 0.221 -1.242 -0.635 0.015
H 2.131 1.439 0.021 2.174 1.455 0.093 5.797 6.197 5.374 0.368
H 1.990 -0.152 -0.535 2.018 -0.140 -0.644 1.250 -0.100 -0.532 0.046
H 2.304 1.809 -2.347 2.305 1.730 -2.315 -1.423 -1.074 0.569 0.051
H 0.667 2.405 -1.950 0.740 2.361 -1.809 1.015 -2.075 0.896 0.146
H 0.060 -0.007 -2.291 0.073 0.057 -2.315 1.207 0.792 -0.537 0.040

Sum of the work: 3.015 eV. Energy above the relaxed shape: 2.828 eV

**C=C[C@H](c1ccccc1)[Si](C)(C)C**

31
positions, relaxed positions, forces, work
C 3.213 0.061 -0.842 3.232 0.038 -0.847 -1.259 -0.064 0.435 -0.012
C 2.069 0.332 -0.175 2.123 0.396 -0.200 2.107 -0.229 -1.933 0.074
C 0.711 -0.025 -0.613 0.736 0.001 -0.604 -0.253 0.947 -0.138 0.009
C -0.248 1.141 -0.563 -0.274 1.118 -0.544 -1.384 -0.313 -0.450 0.017
C -0.407 1.981 0.584 -0.358 1.984 0.549 6.110 -3.553 -0.054 0.145
C -1.276 2.934 0.580 -1.331 2.976 0.603 -4.481 5.129 2.289 0.257
C -2.213 3.089 -0.426 -2.245 3.122 -0.433 -1.675 0.409 -2.550 0.042
C -2.184 2.247 -1.568 -2.174 2.267 -1.527 1.107 0.003 1.391 0.034
C -1.190 1.247 -1.636 -1.197 1.279 -1.580 0.328 1.276 2.194 0.081
Si 0.083 -1.393 0.447 0.139 -1.484 0.435 1.336 -2.369 0.007 0.145
C -1.593 -1.892 -0.112 -1.591 -1.924 -0.107 -0.985 -0.785 -0.041 0.011
C 1.282 -2.857 0.162 1.289 -2.920 0.121 -2.306 -1.906 -0.309 0.058
C 0.190 -0.986 2.233 0.150 -1.042 2.250 -2.092 -2.142 -0.132 0.101
H 3.238 -0.516 -1.721 3.190 -0.554 -1.753 -0.324 -0.743 -1.067 0.039
H 4.179 0.388 -0.565 4.209 0.330 -0.488 0.602 0.487 0.756 0.024
H 2.240 0.968 0.633 2.220 0.988 0.703 -0.380 0.841 1.561 0.067
H 0.719 -0.420 -1.633 0.772 -0.376 -1.632 0.169 0.038 0.039 0.005
H 0.444 2.017 1.377 0.338 1.886 1.372 -1.782 -0.502 -1.288 0.131
H -1.407 3.640 1.480 -1.374 3.635 1.460 0.526 -1.120 -1.442 0.026
H -2.995 3.906 -0.492 -3.001 3.892 -0.390 1.191 -0.990 0.681 0.038
H -2.881 2.391 -2.366 -2.874 2.372 -2.344 -0.288 0.006 -0.262 -0.004
H -1.122 0.563 -2.439 -1.147 0.620 -2.438 0.038 -0.457 -0.773 -0.014
H -2.052 -2.720 0.461 -1.967 -2.777 0.460 0.470 0.321 0.016 0.011
H -2.261 -1.046 0.038 -2.278 -1.089 0.042 -0.221 0.102 -0.379 -0.001
H -1.624 -2.256 -1.159 -1.617 -2.191 -1.165 0.093 0.579 0.439 0.018
H 1.274 -3.189 -0.903 1.294 -3.199 -0.935 0.011 0.332 0.583 -0.011
H 0.921 -3.807 0.740 0.974 -3.795 0.692 0.605 1.696 -0.790 0.045
H 2.285 -2.669 0.423 2.313 -2.678 0.408 1.191 0.311 0.443 0.012
H -0.524 -0.212 2.364 -0.555 -0.238 2.465 -0.530 0.846 0.815 0.038
H 1.133 -0.752 2.567 1.141 -0.727 2.580 2.170 0.969 0.570 0.024
H -0.094 -1.895 2.835 -0.137 -1.908 2.848 -0.093 0.879 -0.609 -0.008

Sum of the work: 1.404 eV. Energy above the relaxed shape: 1.384 eV

**C=C/C=C(\[SiH3])C(=O)OC(F)(F)F**

19
positions, relaxed positions, forces, work
C 0.127 -1.256 3.202 0.127 -1.256 3.202 0.038 0.017 -0.017 0.000
C -0.585 -0.969 2.103 -0.585 -0.969 2.103 -0.014 0.036 -0.127 0.000
C 0.037 -0.377 0.936 0.037 -0.377 0.936 0.277 -0.038 0.252 0.000
C -0.583 -0.043 -0.218 -0.583 -0.043 -0.218 -0.207 0.545 -1.414 0.000
Si -2.398 -0.233 -0.662 -2.398 -0.233 -0.662 -0.139 0.089 -0.224 0.000
C 0.188 0.564 -1.316 0.188 0.564 -1.316 -2.146 2.027 -5.853 0.000
O -0.426 1.013 -2.676 -0.284 0.909 -2.362 3.580 -2.726 8.173 1.679
O 1.539 0.701 -1.027 1.539 0.701 -1.027 -1.624 -0.050 -0.617 0.000
C 2.342 1.278 -1.970 2.342 1.278 -1.970 0.304 0.338 -0.726 0.000
F 3.564 1.294 -1.461 3.564 1.294 -1.461 -0.120 -0.054 0.085 0.000
F 2.369 0.587 -3.097 2.369 0.587 -3.097 -0.014 0.028 0.209 0.000
F 1.984 2.521 -2.239 1.984 2.521 -2.239 0.016 -0.144 0.113 0.000
H 1.189 -1.051 3.246 1.189 -1.051 3.246 0.003 -0.002 0.004 0.000
H -0.334 -1.697 4.072 -0.334 -1.697 4.072 -0.006 -0.005 0.008 0.000
H -1.644 -1.180 2.074 -1.644 -1.180 2.074 -0.009 0.004 -0.010 0.000
H 1.103 -0.191 1.024 1.103 -0.191 1.024 0.011 -0.008 0.027 0.000
H -2.973 1.091 -0.947 -2.973 1.091 -0.947 0.012 -0.025 0.045 0.000
H -2.527 -1.111 -1.835 -2.527 -1.111 -1.835 0.015 -0.019 0.037 0.000
H -3.114 -0.836 0.476 -3.114 -0.836 0.476 0.023 -0.014 0.036 0.000

Sum of the work: 1.679 eV. Energy above the relaxed shape: 2.528 eV